Proton affinities, calculated (gas phase, 298.15 K, ±0.5 kcal/mol)

C=CC(=C)COC=CN(C)C

ion formed	atom	proton affinity (kcal/mol)
C=CC(=C)COC=C[NH+](C)C	N	234.9
C=CC(=C)C[OH+]C=CN(C)C	O	204.7

C=CC(=C)COC=C[Si](C)(C)C

ion formed	atom	proton affinity (kcal/mol)
C=CC(=C)C[OH+]C=C[Si](C)(C)C	O	195.9

C=CCC=COCC(=C)C(C)(C)C

ion formed	atom	proton affinity (kcal/mol)
C=CCC=C[OH+]CC(=C)C(C)(C)C	O	201.1

C=CCC=COCC(=C)CCO

ion formed	atom	proton affinity (kcal/mol)
C=CCC=C[OH+]CC(=C)CCO	O	211.1

C=COCC(=C)B(O)O

ion formed	atom	proton affinity (kcal/mol)
C=C[OH+]CC(=C)B(O)O	O	198.4

C=COCC(=C)Br

ion formed	atom	proton affinity (kcal/mol)
C=C[OH+]CC(=C)Br	O	185.8